# Bond dissociation enthalpies (calculated, gas phase, 298.15 K, some bonds left out, machine-learned potential, ±2 kJ/mol)

## CC(=O)NC(Br)CS(C)(=O)=O

bond	radicals formed	bond dissociation enthalpy (kJ/mol)
N-H	CC(=O)[N]C(Br)CS(C)(=O)=O + [H] (hydrogen atom)	465.0
C-H	[CH2]S(=O)(=O)CC(Br)NC(C)=O + [H] (hydrogen atom)	435.2
C-H	[CH2]C(=O)NC(Br)CS(C)(=O)=O + [H] (hydrogen atom)	411.2
C-N	C[C]=O (acetyl radical) + CS(=O)(=O)CC([NH])Br	404.6
C-N	CC([NH])=O + CS(=O)(=O)C[CH]Br	401.2
C-H	CC(=O)N[C](Br)CS(C)(=O)=O + [H] (hydrogen atom)	398.2
C-C	[CH3] (methyl radical) + CS(=O)(=O)CC(Br)N[C]=O	381.2
C-C	CC(=O)N[CH]Br + [CH2]S(C)(=O)=O	377.9
C-S	CC(=O)NC(Br)C[S](=O)=O + [CH3] (methyl radical)	302.8
C-Br	CC(=O)N[CH]CS(C)(=O)=O + [Br] (bromine atom)	257.3

## CC(=O)NC(Br)C[Si](C)(C)C

bond	radicals formed	bond dissociation enthalpy (kJ/mol)
N-H	CC(=O)[N]C(Br)C[Si](C)(C)C + [H] (hydrogen atom)	445.4
C-H	[CH2][Si](C)(C)CC(Br)NC(C)=O + [H] (hydrogen atom)	423.7
C-H	[CH2]C(=O)NC(Br)C[Si](C)(C)C + [H] (hydrogen atom)	411.0
C-H	CC(=O)N[C](Br)C[Si](C)(C)C + [H] (hydrogen atom)	408.7
C-N	C[C]=O (acetyl radical) + C[Si](C)(C)CC([NH])Br	401.2
C-N	CC([NH])=O + C[Si](C)(C)C[CH]Br	396.4
C-Si	CC(=O)NC(Br)C[Si](C)C + [CH3] (methyl radical)	388.9
C-C	[CH3] (methyl radical) + C[Si](C)(C)CC(Br)N[C]=O	375.4
C-C	CC(=O)N[CH]Br + [CH2][Si](C)(C)C	359.6
C-Br	CC(=O)N[CH]C[Si](C)(C)C + [Br] (bromine atom)	272.0

## CC(=O)OC(Br)CC(N)=O

bond	radicals formed	bond dissociation enthalpy (kJ/mol)
N-H	CC(=O)OC(Br)CC([NH])=O + [H] (hydrogen atom)	472.5
C-N	CC(=O)OC(Br)C[C]=O + [NH2] (amino radical)	416.3
C-H	[CH2]C(=O)OC(Br)CC(N)=O + [H] (hydrogen atom)	412.8
C-H	CC(=O)O[C](Br)CC(N)=O + [H] (hydrogen atom)	412.6
C-O	C[C]=O (acetyl radical) + NC(=O)CC([O])Br	404.2
C-H	CC(=O)OC(Br)[CH]C(N)=O + [H] (hydrogen atom)	400.1
C-C	[CH3] (methyl radical) + NC(=O)CC(Br)O[C]=O	398.7
C-C	CC(=O)O[CH]Br + [CH2]C(N)=O	368.7
C-O	CC([O])=O + NC(=O)C[CH]Br	367.0
C-C	[CH2]C(Br)OC(C)=O + N[C]=O	358.2
C-Br	CC(=O)O[CH]CC(N)=O + [Br] (bromine atom)	285.2

## CC(=O)OCC(C)Br

bond	radicals formed	bond dissociation enthalpy (kJ/mol)
C-H	[CH2]C(Br)COC(C)=O + [H] (hydrogen atom)	418.4
C-O	C[C]=O (acetyl radical) + CC(Br)C[O]	415.6
C-H	[CH2]C(=O)OCC(C)Br + [H] (hydrogen atom)	412.2
C-H	C[C](Br)COC(C)=O + [H] (hydrogen atom)	407.2
C-H	CC(=O)O[CH]C(C)Br + [H] (hydrogen atom)	398.8
C-C	[CH3] (methyl radical) + CC(Br)CO[C]=O	396.3
C-C	CC(=O)OC[CH]Br + [CH3] (methyl radical)	376.9
C-C	[CH2]OC(C)=O + C[CH]Br	369.7
C-O	CC([O])=O + [CH2]C(C)Br	361.3
C-Br	C[CH]COC(C)=O + [Br] (bromine atom)	296.9

## CC(Br)B(O)O

bond	radicals formed	bond dissociation enthalpy (kJ/mol)
B-O	CC(Br)[B]O + [OH] (hydroxyl radical)	620.6
O-H	CC(Br)B([O])O + [H] (hydrogen atom)	485.5
C-B	C[CH]Br + O[B]O	427.3
C-H	[CH2]C(Br)B(O)O + [H] (hydrogen atom)	416.5
C-H	C[C](Br)B(O)O + [H] (hydrogen atom)	375.8
C-C	[CH3] (methyl radical) + OB(O)[CH]Br	346.5
C-Br	C[CH]B(O)O + [Br] (bromine atom)	276.2

## CC(Br)Br

bond	radicals formed	bond dissociation enthalpy (kJ/mol)
C-H	[CH2]C(Br)Br + [H] (hydrogen atom)	422.6
C-H	C[C](Br)Br + [H] (hydrogen atom)	402.0
C-C	[CH3] (methyl radical) + Br[CH]Br	373.4
C-Br	C[CH]Br + [Br] (bromine atom)	275.4